Calculated molecules in contact (isolated molecules, best geometry found, against the relaxed molecules far apart, ±0.4 kJ/mol):

pair	energy gained on contact (kJ/mol)	closest contact
C[C@@H](N)CO with ethylene oxide, C1CO1	22.9	H···O 2.16 Å
[O-][N+]#CO with tetrahydrofuran, C1CCOC1	56.0	H···O 1.59 Å
C=C(C)CBr with bromomethane, CBr	15.2	H···H 2.77 Å
C=CC(C)=N with trimethylamine, CN(C)C	21.5	H···N 2.19 Å